**Conformers, computed (gas phase, atoms numbered as in the SMILES, hydrogens last, from a machine-learned potential, ±0.1 kcal/mol)**

C#C[C@@H]1C[C@@]2(N)C[C@H](C(N)=O)C[C@H](OCCCC)[C@@]12C(N)=O

conformer  shape                                                                                                                                                                                                     energy above the lowest (kcal/mol)
1          C4-C5-N6-H27 68°; C7-C8-C9-N10 -62°; C8-C9-N10-H32 179°; C12-C13-O14-C15 169°; C13-O14-C15-C16 -180°; hydrogen bond N6-H···O22 2.07 Å; hydrogen bond N10-H···N6 2.02 Å; hydrogen bond N21-H···O14 1.88 Å  0.00
2          C4-C5-N6-H27 -178°; C7-C8-C9-N10 90°; C8-C9-N10-H32 -4°; C12-C13-O14-C15 167°; C13-O14-C15-C16 -178°; hydrogen bond N6-H···O11 2.14 Å; hydrogen bond N6-H···O22 2.25 Å; hydrogen bond N21-H···O14 1.93 Å  0.36
3          C4-C5-N6-H27 -179°; C7-C8-C9-N10 91°; C8-C9-N10-H32 -6°; C12-C13-O14-C15 86°; C13-O14-C15-C16 80°; hydrogen bond N6-H···O11 2.14 Å; hydrogen bond N6-H···O22 2.18 Å; hydrogen bond N21-H···O14 1.89 Å     3.14
4          C4-C5-N6-H27 -178°; C7-C8-C9-N10 96°; C8-C9-N10-H32 180°; C12-C13-O14-C15 85°; C13-O14-C15-C16 179°; hydrogen bond N21-H···N6 1.92 Å                                                                      3.52
5          C4-C5-N6-H27 -43°; C7-C8-C9-N10 65°; C8-C9-N10-H32 -16°; C12-C13-O14-C15 160°; C13-O14-C15-C16 -178°                                                                                                      4.20

C#C[C@@H]1C[C@@]2(NO)CCCS[C@@]2([Si](C)(C)C)[C@H]1/C=N\O

conformer  shape                                                                                                                                                                                   energy above the lowest (kcal/mol)
1          C4-C5-N6-O7 64°; C5-N6-O7-H26 -118°; S11-C12-Si13-C14 41°; C12-C17-C18-N19 -119°; C18-N19-O20-H44 -178°; C4 on C5 axial; N6 on C5 equatorial; Si13 on C12 axial; C17 on C12 equatorial  0.00
2          C4-C5-N6-O7 -44°; C5-N6-O7-H26 55°; S11-C12-Si13-C14 40°; C12-C17-C18-N19 -117°; C18-N19-O20-H44 -178°; C4 on C5 axial; N6 on C5 equatorial; Si13 on C12 axial; C17 on C12 equatorial   1.84
3          C4-C5-N6-O7 51°; C5-N6-O7-H26 126°; S11-C12-Si13-C14 54°; C12-C17-C18-N19 -121°; C18-N19-O20-H44 -177°                                                                                  2.73
4          C4-C5-N6-O7 57°; C5-N6-O7-H26 -109°; S11-C12-Si13-C14 29°; C12-C17-C18-N19 96°; C18-N19-O20-H44 -178°; C4 on C5 axial; N6 on C5 equatorial; Si13 on C12 axial; C17 on C12 equatorial    4.25

C#C[C@@H]1C[C@@]2(NO)CCCS[C@]2([Si](C)(C)C)[C@@H]1/C=N/O

conformer  shape                                                                                                                                                                                   energy above the lowest (kcal/mol)
1          C4-C5-N6-O7 70°; C5-N6-O7-H26 -117°; S11-C12-Si13-C14 -155°; C12-C17-C18-N19 113°; C18-N19-O20-H44 180°; C4 on C5 equatorial; N6 on C5 axial; Si13 on C12 axial; C17 on C12 equatorial  0.00
2          C4-C5-N6-O7 60°; C5-N6-O7-H26 128°; S11-C12-Si13-C14 -61°; C12-C17-C18-N19 121°; C18-N19-O20-H44 179°; C4 on C5 equatorial; N6 on C5 axial; Si13 on C12 axial; C17 on C12 equatorial    5.39
3          C4-C5-N6-O7 163°; C5-N6-O7-H26 88°; S11-C12-Si13-C14 -35°; C12-C17-C18-N19 112°; C18-N19-O20-H44 -180°; C4 on C5 equatorial; N6 on C5 axial; Si13 on C12 axial; C17 on C12 equatorial   6.20
4          C4-C5-N6-O7 57°; C5-N6-O7-H26 127°; S11-C12-Si13-C14 -177°; C12-C17-C18-N19 123°; C18-N19-O20-H44 179°                                                                                  6.78
5          C4-C5-N6-O7 -35°; C5-N6-O7-H26 117°; S11-C12-Si13-C14 48°; C12-C17-C18-N19 113°; C18-N19-O20-H44 -180°; C4 on C5 equatorial; N6 on C5 axial; Si13 on C12 axial; C17 on C12 equatorial   6.94